**Calculated bonds broken and formed (isolated molecules, 298.15 K, bond dissociation enthalpies in kJ/mol, ±3 kJ/mol)**

NS(=O)(=O)c1cc(CCO)cnc1Cl + N → NCO + Cc1cnc(Cl)c(S(N)(=O)=O)c1: ΔH 18.2 kJ/mol
  broken: C-C in NS(=O)(=O)c1cc(CCO)cnc1Cl 315.7, N-H in N 448.6
  formed: C-N in NCO 368.7, C-H in Cc1cnc(Cl)c(S(N)(=O)=O)c1 377.4